Calculated reaction enthalpies from bond strengths (isolated molecules, 298.15 K, bond dissociation enthalpies in kcal/mol, ±0.5 kcal/mol):

Clc1cccc(NCC2CC2)c1 + Br → BrCC1CC1 + Nc1cccc(Cl)c1; broken C-N in Clc1cccc(NCC2CC2)c1 72.2, Br-H in Br 87.2; formed C-Br in BrCC1CC1 68.8, N-H in Nc1cccc(Cl)c1 91.8; ΔH 159.4 - 160.6 = -1.2 kcal/mol

CN=C(C)C(C)=O + O → CN=C(C)C(=O)O + C; broken C-C in CN=C(C)C(C)=O 85.6, O-H in O 118.6; formed C-O in CN=C(C)C(=O)O 110.3, C-H in C 104.7; ΔH 204.2 - 215.0 = -10.8 kcal/mol